## Weakest bonds (computed, isolated molecules, 298.15 K, ±2 kJ/mol)

molecule: weakest bond, bond dissociation enthalpy (kJ/mol)
COCNC(=O)COOC: O-O, 161.1
COOCC(=O)NCCN: O-O, 159.0